**Electron affinities of radicals, calculated (gas phase, 298.15 K, machine-learned potential, ±0.5 kcal/mol)**

radical: anion | electron affinity (kcal/mol)
- [CH2]C(=O)C1(C)CCCC1: [CH2-]C(=O)C1(C)CCCC1 | 43.8
- [N-]=[N+]=CC[S]: [N-]=[N+]=CC[S-] | 52.7
- C=CC(OC=N)B([O])O: C=CC(OC=N)B([O-])O | 73.6